Reaction enthalpies from bond strengths (calculated, isolated molecules, 298.15 K, bond dissociation enthalpies in kJ/mol, ±2 kJ/mol)

N#CCCOC(=O)OCOC(F)(F)F + hydrogen ([H][H]) → O=C(O)OCOC(F)(F)F + CCC#N
Broken: O-C in N#CCCOC(=O)OCOC(F)(F)F 380.2, H-H in hydrogen ([H][H]) 435.4
Formed: O-H in O=C(O)OCOC(F)(F)F 466.9, C-H in CCC#N 430.4
ΔH = 815.6 - 897.3 = -81.7 kJ/mol

N#CCOC(=O)OCc1ccncc1 + hydrogen chloride (Cl) → N#CCCl + O=C(O)OCc1ccncc1
Broken: C-O in N#CCOC(=O)OCc1ccncc1 321.9, Cl-H in hydrogen chloride (Cl) 431.1
Formed: C-Cl in N#CCCl 297.3, O-H in O=C(O)OCc1ccncc1 463.1
ΔH = 753.0 - 760.4 = -7.4 kJ/mol

NCCOC(=O)OCF + bromine (BrBr) → O=C(OCF)OCBr + NCBr
Broken: C-C in NCCOC(=O)OCF 352.3, Br-Br in bromine (BrBr) 192.5
Formed: C-Br in O=C(OCF)OCBr 285.5, C-Br in NCBr 285.1
ΔH = 544.8 - 570.6 = -25.8 kJ/mol